**Heats of reaction, calculated (gas phase, 298.15 K, from a machine-learned potential, ±3 kJ/mol)**

reaction	reaction enthalpy (kJ/mol)
C=CC(OC=Cc1ccc(OC)cc1)C1CCC1 + BrBr (bromine) -> COc1ccc(C=COC(C(Br)CBr)C2CCC2)cc1	-112.1
C=CC(OC=Cc1ccc(OC)cc1)C1CCC1 + Cl (hydrogen chloride) -> COc1ccc(C=COC(CCCl)C2CCC2)cc1	-58.1
C=CC(OC=Cc1ccc(OC)cc1)C1CCC1 + ClCl (chlorine) -> C=CC(OC=Cc1ccc(OC)c(Cl)c1)C1CCC1 + Cl (hydrogen chloride)	-106.1
C=CC(OC=Cc1ccc(OC)cc1)C1CCC1 + C (methane) -> C=COC(C=C)C1CCC1 + COc1ccc(C)cc1	31.8
C=CC(OC=Cc1ccc(OC)cc1)C1CCC1 + BrBr (bromine) -> C=CC(OC(Br)C(Br)c1ccc(OC)cc1)C1CCC1	-114.4
C=CC(OC=Cc1ccc(OC)cc1)C1CCC1 + C=CC=C (1,3-butadiene) -> COc1ccc(C=COC(C2CC=CCC2)C2CCC2)cc1	-158.1
C=CC(OC=Cc1ccc(OC)cc1)C1CCC1 + O (water) -> C=CC(OC(O)Cc1ccc(OC)cc1)C1CCC1	-56.2
C=CC(OC=Cc1ccc(OC)cc1)C1CCC1 + ClCl (chlorine) -> C=CC(OC=Cc1ccc(OCCl)cc1)C1CCC1 + Cl (hydrogen chloride)	-116.4
C=CC([SiH3])OC=CCC#N + C (methane) -> C#N (hydrogen cyanide) + C=CC([SiH3])OC=CCC	40.0
C=CC([SiH3])OC=CCC#N + O (water) -> CC(O)C([SiH3])OC=CCC#N	-63.0
C=CC([SiH3])OC=CCC#N + O (water) -> C=CC([SiH3])OC=CCC(N)=O	-78.0
C=CC([SiH3])OC=CCC#N + ClCl (chlorine) -> C=CC([SiH3])(Cl)OC=CCC#N + Cl (hydrogen chloride)	-129.6
C=CC([SiH3])OC=CCC#N + [H][H] (hydrogen) -> C=CC([SiH3])OCCCC#N	-118.4
C=CC([SiH3])OC=CCC#N + C=CC=C (1,3-butadiene) -> N#CCC=COC([SiH3])C1CC=CCC1	-161.5
C=CC([SiH3])OC=CCC#N + Cl (hydrogen chloride) -> N#CCC=COC([SiH3])CCCl	-54.3
C=CC([SiH3])OC=CCC#N + [H][H] (hydrogen) -> CCC([SiH3])OC=CCC#N	-122.3
C=CC=COC(C=C)OC(F)(F)F + O (water) -> C=CC(O)COC(C=C)OC(F)(F)F	-25.4
C=CC=COC(C=C)OC(F)(F)F + Cl (hydrogen chloride) -> C=CC(OC=CCCCl)OC(F)(F)F	-42.5
C=CC=COC(C=C)OC(F)(F)F + C=CC=C (1,3-butadiene) -> C=CC=COC(OC(F)(F)F)C1CC=CCC1	-178.4
C=CC=COC(C=C)OC(F)(F)F + C (methane) -> C=CC (propene) + C=CC=COCOC(F)(F)F	20.2
C=CC=COC(C=C)OC(F)(F)F + Br (hydrogen bromide) -> C=CC=COC(OC(F)(F)F)C(C)Br	-81.9
C=CC=COC(C=C)OC(F)(F)F + Br (hydrogen bromide) -> C=CC(OC=CC(C)Br)OC(F)(F)F	-64.2
C=CC=COC(C=C)OC(F)(F)F + C (methane) -> C=CC (propene) + C=COC(C=C)OC(F)(F)F	33.1
C=CC=COC(C=C)OC(F)(F)F + [H][H] (hydrogen) -> C=CC(OC=CCC)OC(F)(F)F	-110.4